Distorted molecules: calculated positions (Å), displacements from the relaxed shape (Å), forces (eV/Å, ±0.009) and work on the way back, half of force times distance (eV); atoms in the order of the SMILES, hydrogens last

**C#CC[C@H](C)OC(=O)COC(F)(F)F**

atom x y z dx dy dz Fx Fy Fz work
C1 -3.307 -2.774 -0.107 0.002 0.022 -0.044 0.537 0.833 0.316 -0.003
C2 -2.560 -1.815 0.061 -0.031 0.068 0.022 0.252 -1.605 -0.491 0.064
C3 -1.445 -0.852 0.113 0.112 -0.052 -0.033 -1.258 2.879 1.023 0.162
C4 0.068 -1.265 -0.288 0.244 -0.032 0.052 -6.582 -1.609 -4.222 0.887
C5 0.475 -2.402 0.549 0.041 -0.068 0.060 -1.900 4.810 0.865 0.177
O6 0.723 -0.121 -0.157 0.010 -0.025 0.058 2.706 2.424 -1.385 0.057
C7 0.689 0.712 -1.266 0.041 -0.101 -0.085 3.159 2.508 6.954 0.357
O8 0.006 0.742 -2.171 0.050 -0.011 -0.008 -3.473 -1.389 -5.032 0.059
C9 1.586 1.916 -0.971 -0.024 -0.051 -0.002 2.564 1.160 0.440 0.061
O10 2.027 2.050 0.522 -0.055 -0.054 0.156 0.372 -0.337 -4.421 0.346
C11 1.199 2.888 1.153 -0.100 0.042 -0.009 3.380 -4.845 3.651 0.287
F12 0.022 2.419 1.114 -0.001 -0.023 -0.037 -3.663 -0.106 -0.095 -0.005
F13 1.645 2.680 2.488 -0.115 -0.084 0.095 -0.817 1.494 -1.358 0.080
F14 1.256 4.083 0.811 -0.032 -0.051 0.011 0.016 3.517 -0.607 0.093
H15 -3.993 -3.606 -0.185 0.016 -0.016 -0.037 0.381 0.626 0.033 0.003
H16 -1.406 -0.366 1.172 0.071 0.104 -0.011 0.182 -1.219 -1.366 0.049
H17 -1.848 0.112 -0.443 0.047 0.063 0.006 1.207 -1.941 0.426 0.031
H18 -0.081 -1.562 -1.471 0.150 -0.056 -0.078 0.772 0.503 2.692 0.061
H19 -0.248 -3.046 0.328 -0.052 0.173 -0.115 -2.610 -3.290 0.097 0.222
H20 0.507 -1.916 1.478 -0.013 0.103 -0.050 0.031 -0.523 1.941 0.076
H21 1.343 -2.611 0.202 -0.082 -0.026 0.085 5.880 -2.286 -1.595 0.279
H22 2.506 1.755 -1.635 0.014 -0.025 -0.057 -0.778 0.106 1.493 0.049
H23 1.256 2.946 -1.340 0.123 0.068 -0.019 -0.355 -1.710 0.638 0.086

Sum of the work: 3.480 eV. Energy above the relaxed shape: 3.589 eV

**C=C[C@H](F)C[C@H]([SiH3])C=C**

atom x y z dx dy dz Fx Fy Fz work
C1 -0.351 1.425 3.467 -0.016 0.013 -0.007 0.231 -1.334 -0.908 0.007
C2 -0.809 1.354 2.205 -0.040 0.002 -0.013 0.798 -0.164 1.117 0.023
C3 -0.520 0.206 1.316 -0.006 -0.004 0.027 -0.965 0.351 -0.820 0.009
F4 0.151 -0.774 1.971 -0.007 0.033 0.010 0.445 -0.837 0.678 0.012
C5 0.313 0.618 0.137 -0.014 -0.001 0.044 0.638 -0.174 -1.408 0.035
C6 0.507 -0.540 -0.917 -0.006 -0.020 0.001 -0.114 0.829 0.695 0.008
Si7 1.760 -0.034 -2.223 -0.007 0.002 0.014 0.018 -0.232 -0.225 0.002
C8 -0.799 -0.910 -1.565 -0.020 -0.012 0.009 1.420 1.951 0.226 0.025
C9 -1.251 -2.124 -1.630 0.032 0.008 -0.006 -2.450 -1.837 -0.874 0.044
H10 0.245 0.618 3.926 0.014 0.017 0.019 -0.499 0.477 -0.465 0.004
H11 -0.568 2.254 4.067 -0.024 -0.021 -0.022 -0.222 1.101 0.721 0.017
H12 -1.336 2.168 1.743 0.005 -0.001 -0.050 -0.292 0.223 0.028 0.002
H13 -1.477 -0.225 0.959 -0.018 -0.006 0.011 0.380 0.084 0.099 0.003
H14 -0.156 1.451 -0.396 0.000 -0.022 -0.004 -0.135 0.039 0.190 0.001
H15 1.293 0.993 0.476 0.001 0.025 0.006 -0.337 -0.224 0.068 0.003
H16 0.932 -1.394 -0.385 0.017 -0.002 0.008 -0.094 -0.145 -0.062 0.001
H17 1.993 -1.187 -3.142 -0.034 -0.017 0.001 0.030 0.254 0.185 0.003
H18 1.255 1.107 -3.017 0.025 0.009 0.002 -0.070 -0.006 0.015 0.001
H19 3.020 0.395 -1.584 -0.010 0.008 0.013 0.033 -0.065 0.008 0.000
H20 -1.326 -0.089 -2.053 -0.003 -0.001 0.000 -0.037 -0.152 0.124 0.000
H21 -0.781 -2.976 -1.187 -0.007 -0.012 -0.032 0.356 -0.205 0.226 0.004
H22 -2.221 -2.318 -2.139 -0.009 0.020 -0.003 0.867 0.069 0.384 0.004

Sum of the work: 0.206 eV. Energy above the relaxed shape: 0.206 eV

**CC(C)NC(=S)Nc1ccccc1**

atom x y z dx dy dz Fx Fy Fz work
C1 1.411 1.448 2.347 -0.059 0.005 0.033 11.760 3.466 1.069 0.321
C2 0.135 1.231 2.255 0.155 0.074 -0.006 -12.791 -2.979 1.709 1.107
C3 -0.452 0.142 3.381 -0.008 -0.008 0.062 4.701 3.722 0.818 0.008
N4 -0.257 0.666 1.035 0.086 -0.018 0.115 -5.094 1.622 -3.088 0.411
C5 -1.552 0.824 0.368 0.004 0.047 0.014 3.983 -0.975 1.360 0.005
S6 -2.834 1.574 0.934 0.042 0.066 -0.132 -1.787 1.448 1.476 0.087
N7 -1.653 0.182 -0.812 0.032 -0.039 0.079 -0.751 -0.795 -2.312 0.088
C8 -0.600 -0.400 -1.601 0.095 0.010 0.070 -4.543 -3.380 0.126 0.228
C9 -0.926 -1.639 -2.180 0.052 0.008 0.073 0.053 -0.882 -0.700 0.028
C10 0.094 -2.262 -3.025 0.131 0.006 0.038 -6.604 -4.005 0.254 0.440
C11 1.278 -1.770 -3.281 0.076 -0.094 0.002 -1.616 3.798 3.221 0.237
C12 1.480 -0.536 -2.700 -0.003 -0.093 0.005 3.918 -0.353 -2.309 -0.005
C13 0.593 0.053 -1.973 0.056 -0.146 -0.058 -0.124 8.408 5.582 0.779
H14 1.893 2.187 1.575 0.139 -0.009 -0.005 -1.225 -0.794 1.426 0.085
H15 2.026 0.595 2.151 -0.019 0.061 0.031 0.158 -1.156 -0.287 0.041
H16 1.826 1.709 3.382 0.078 -0.094 0.079 -0.966 0.161 -1.315 0.097
H17 -0.616 2.044 2.391 -0.032 -0.035 -0.009 1.041 0.150 0.036 0.019
H18 0.073 -0.754 3.269 -0.024 0.035 0.083 1.179 -1.374 -0.193 0.046
H19 -1.425 -0.104 3.407 0.087 -0.062 0.160 -3.586 -0.030 -0.525 0.197
H20 -0.150 0.618 4.351 0.074 0.083 0.037 -0.419 -0.711 -0.479 0.054
H21 0.291 0.081 0.527 -0.057 -0.031 0.067 2.316 -1.904 -1.204 0.077
H22 -2.671 0.039 -1.183 -0.030 -0.131 0.016 2.852 0.554 1.116 0.070
H23 -1.991 -2.087 -2.023 -0.058 0.028 0.037 2.276 0.611 -0.382 0.065
H24 -0.279 -3.246 -3.531 -0.010 -0.022 -0.021 0.914 1.775 0.979 0.034
H25 1.918 -2.108 -3.905 -0.020 0.058 -0.003 4.101 -2.681 -3.932 0.113
H26 2.337 0.078 -2.884 -0.099 0.043 0.002 0.713 -0.283 -0.291 0.042
H27 0.849 1.213 -1.382 0.110 0.034 0.125 -0.462 -3.413 -2.156 0.218

Sum of the work: 4.893 eV. Energy above the relaxed shape: 4.879 eV

**NC(=O)/C(CC(F)(F)F)=N/O**

atom x y z dx dy dz Fx Fy Fz work
N1 -1.974 0.852 1.458 0.000 -0.027 -0.036 -2.454 1.896 1.690 0.056
C2 -0.849 1.191 0.817 -0.013 0.036 -0.008 0.883 0.721 -0.422 -0.009
O3 -0.492 2.356 0.508 -0.005 0.083 0.013 -0.830 -2.954 0.660 0.116
C4 -0.001 -0.051 0.474 -0.025 -0.018 -0.011 2.482 5.280 -3.506 0.059
C5 1.134 0.141 -0.437 -0.029 -0.038 0.025 0.571 1.950 -1.975 0.070
C6 0.750 -0.003 -1.921 -0.016 0.087 -0.026 3.125 -5.701 3.092 0.313
F7 0.327 -1.374 -2.075 -0.044 -0.021 0.007 0.348 1.903 -0.259 0.029
F8 1.784 0.159 -2.706 -0.013 0.027 0.010 1.262 -0.183 -0.615 0.014
F9 -0.130 0.741 -2.306 0.109 0.043 -0.019 -4.779 3.354 -1.645 0.173
N10 -0.173 -1.123 0.959 0.086 0.003 -0.124 -4.191 -5.539 5.233 0.513
O11 0.592 -2.217 0.761 -0.014 -0.062 0.007 4.336 6.248 -6.134 0.246
H12 -2.570 1.672 1.824 -0.043 0.025 0.001 1.440 -1.972 -0.929 0.056
H13 -2.204 -0.080 1.840 -0.055 -0.027 0.020 0.776 0.952 -0.750 0.042
H14 1.435 1.198 -0.422 -0.038 -0.021 -0.016 0.295 -0.285 0.468 0.006
H15 1.949 -0.531 -0.220 -0.040 -0.048 -0.002 0.153 -0.060 -0.010 0.002
H16 0.274 -2.817 1.272 -0.006 0.069 -0.013 -3.413 -5.614 5.101 0.217

Sum of the work: 1.902 eV. Energy above the relaxed shape: 1.834 eV

**C[C@H](OC(F)(F)F)OS(C)(=O)=O**

atom x y z dx dy dz Fx Fy Fz work
C1 -0.386 2.228 0.773 -0.032 -0.023 -0.040 0.633 2.772 3.612 0.114
C2 0.049 0.950 0.375 -0.032 0.045 0.062 3.499 -3.845 -2.780 0.229
O3 -0.548 0.605 -0.856 -0.002 -0.025 0.095 0.801 0.257 -3.690 0.179
C4 0.316 0.743 -2.062 0.065 0.048 -0.033 -4.417 -2.601 4.000 0.272
F5 -0.426 0.552 -3.066 0.070 0.028 0.036 -3.207 0.563 -2.748 0.154
F6 1.116 -0.238 -2.133 -0.082 0.009 -0.112 3.550 -2.059 1.068 0.215
F7 0.851 1.858 -2.105 -0.029 -0.012 0.023 2.443 3.790 0.041 0.058
O8 -0.355 -0.071 1.218 0.046 -0.011 -0.004 -1.434 -0.272 2.190 0.036
S9 0.352 -1.531 1.415 0.008 -0.055 0.068 2.247 6.136 -11.739 0.559
C10 -0.474 -2.407 0.114 0.020 0.039 -0.034 -0.702 -0.912 2.059 0.060
O11 0.002 -1.930 2.612 0.000 0.015 -0.027 -2.417 -3.528 9.318 0.152
O12 1.664 -1.234 0.946 -0.036 0.068 -0.006 0.783 -1.207 0.688 0.057
H13 -0.081 3.069 0.183 -0.048 0.050 0.068 0.162 -0.047 -0.861 0.034
H14 0.088 2.447 1.769 -0.002 0.009 -0.019 -0.534 -0.193 -0.662 -0.006
H15 -1.431 2.248 0.927 0.007 -0.022 0.025 -1.168 0.010 0.004 0.004
H16 1.164 0.790 0.189 0.004 -0.014 -0.023 -1.068 0.788 0.729 0.016
H17 -1.536 -2.514 0.391 0.018 -0.075 0.006 0.433 0.429 -0.426 0.013
H18 -0.064 -3.388 0.175 0.024 0.063 -0.057 0.392 -0.922 -0.014 0.024
H19 -0.254 -2.022 -0.841 0.050 0.014 -0.003 0.002 0.842 -0.788 -0.007

Sum of the work: 2.163 eV. Energy above the relaxed shape: 2.080 eV